# Vibrations of CC(=O)[C@H]1CCC[C@@H](C=O)C1, C9H14O2 (computed, gas phase, harmonic)

Frequencies (harmonic, cm-1): 28, 75, 101, 111, 137, 169, 239, 279, 315, 346, 364, 416, 444, 498, 558, 616, 689, 788, 829, 855, 881, 888, 944, 956, 959, 989, 1020, 1063, 1074, 1093, 1132, 1161, 1171, 1203, 1234, 1271, 1288, 1305, 1316, 1340, 1348, 1374, 1383, 1392, 1400, 1412, 1424, 1476, 1484, 1489, 1490, 1496, 1508, 1767, 1778, 2910, 2988, 2992, 3021, 3025, 3040, 3047, 3048, 3075, 3084, 3098, 3101, 3118, 3163
Zero-point energy: 569 kJ/mol
Entropy at 298.15 K (vibrations below 60 cm^-1 counted as 60): 438.6 J/(mol K)
Rotational constants (GHz): 1.610, 0.753, 0.557